Geometry and vibrations (computed, isolated molecules, Å, at the energy minimum):

**C=C[C@@H]1C[C@H](COc2nnc([N+](=O)[O-])o2)CO1, C9H11N3O5**

Harmonic vibrations (cm^-1): 20, 25, 36, 48, 72, 80, 144, 158, 168, 220, 267, 290, 324, 352, 362, 396, 455, 466, 518, 624, 632, 634, 675, 712, 737, 748, 770, 840, 858, 864, 933, 950, 953, 979, 985, 1006, 1012, 1015, 1026, 1056, 1088, 1100, 1121, 1169, 1194, 1238, 1257, 1261, 1280, 1309, 1313, 1321, 1344, 1364, 1368, 1374, 1392, 1416, 1455, 1473, 1494, 1505, 1521, 1587, 1621, 1650, 1701, 2994, 3014, 3066, 3078, 3102, 3106, 3125, 3147, 3150, 3160, 3242
Zero-point energy: 559 kJ/mol
Entropy at 298.15 K (vibrations below 60 cm^-1 counted as 60): 526.5 J/(mol K)
Rotational constants (GHz): 1.272, 0.178, 0.166

28
C9H11N3O5
C -4.490 -0.407 -1.476
C -3.413 -0.850 -0.833
C -2.624 -0.021 0.119
C -1.175 0.249 -0.325
C -0.358 0.171 0.979
C 0.583 -1.016 0.995
O 1.492 -1.014 -0.139
C 2.477 -0.167 -0.052
N 2.788 0.671 0.889
N 3.950 1.309 0.443
C 4.196 0.788 -0.699
N 5.295 1.106 -1.583
O 5.345 0.480 -2.630
O 6.065 1.965 -1.199
O 3.323 -0.156 -1.104
C -1.445 -0.052 2.039
O -2.492 -0.716 1.358
H -4.871 0.591 -1.307
H -5.018 -1.027 -2.186
H -3.040 -1.854 -1.002
H -3.141 0.929 0.299
H -0.849 -0.514 -1.032
H -1.086 1.214 -0.819
H 0.205 1.081 1.175
H 0.030 -1.944 0.880
H 1.178 -1.042 1.906
H -1.131 -0.679 2.872
H -1.794 0.908 2.433

**C=C[C@@H]1C[C@@H](Cl)[C@@H](F)[C@@H]1CCO, C9H14ClFO**

Harmonic vibrations (cm^-1): 30, 70, 84, 101, 133, 186, 207, 234, 272, 306, 324, 374, 401, 409, 417, 504, 580, 625, 645, 722, 732, 797, 875, 914, 920, 943, 956, 987, 1014, 1025, 1055, 1058, 1097, 1108, 1136, 1160, 1169, 1186, 1216, 1246, 1265, 1287, 1305, 1318, 1324, 1334, 1341, 1354, 1368, 1399, 1404, 1409, 1424, 1466, 1484, 1487, 1516, 1692, 3024, 3027, 3031, 3036, 3067, 3080, 3089, 3101, 3127, 3133, 3136, 3147, 3238, 3836
Zero-point energy: 577 kJ/mol
Entropy at 298.15 K (vibrations below 60 cm^-1 counted as 60): 463.0 J/(mol K)
Rotational constants (GHz): 0.800, 0.758, 0.450

26
C9H14ClFO
C 2.752 1.689 0.724
C 1.536 1.525 0.205
C 1.094 0.295 -0.521
C 0.601 0.625 -1.948
C -0.424 -0.448 -2.267
Cl 0.385 -1.996 -2.646
C -1.161 -0.545 -0.943
F -1.953 -1.678 -0.840
C -0.086 -0.497 0.137
C -0.592 0.035 1.471
C -1.782 -0.748 2.013
O -1.522 -2.137 2.126
H 3.034 2.604 1.224
H 3.497 0.906 0.659
H 0.816 2.333 0.285
H 1.949 -0.376 -0.594
H 1.406 0.668 -2.677
H 0.094 1.594 -1.949
H -1.071 -0.225 -3.110
H -1.834 0.314 -0.869
H 0.246 -1.525 0.286
H -0.892 1.082 1.375
H 0.222 0.002 2.197
H -2.665 -0.578 1.392
H -2.016 -0.398 3.017
H -1.637 -2.522 1.255

**C=C[C@@H]1C[C@H](Cl)[C@@H](F)[C@@H]1CCO, C9H14ClFO**

Harmonic vibrations (cm^-1): 56, 74, 87, 105, 152, 183, 194, 213, 273, 291, 301, 341, 366, 399, 489, 505, 513, 590, 664, 728, 800, 820, 874, 914, 937, 948, 966, 984, 1005, 1022, 1028, 1052, 1070, 1095, 1119, 1121, 1147, 1173, 1208, 1245, 1257, 1289, 1296, 1308, 1320, 1335, 1346, 1365, 1383, 1390, 1404, 1415, 1430, 1461, 1483, 1503, 1520, 1692, 3018, 3034, 3036, 3060, 3073, 3077, 3091, 3121, 3135, 3138, 3154, 3165, 3240, 3817
Zero-point energy: 577 kJ/mol
Entropy at 298.15 K (vibrations below 60 cm^-1 counted as 60): 463.3 J/(mol K)
Rotational constants (GHz): 0.875, 0.651, 0.559

26
C9H14ClFO
C 1.464 -0.774 -2.729
C 1.216 0.301 -1.982
C 1.242 0.365 -0.488
C 1.482 -0.961 0.246
C 0.951 -0.720 1.668
Cl -0.156 -2.029 2.202
C 0.227 0.631 1.631
F 1.157 1.585 2.061
C -0.058 0.898 0.160
C -1.304 0.188 -0.370
C -2.622 0.648 0.233
O -2.795 0.272 1.591
H 1.434 -0.718 -3.808
H 1.711 -1.732 -2.293
H 0.987 1.238 -2.480
H 2.033 1.064 -0.202
H 2.529 -1.258 0.249
H 0.913 -1.762 -0.222
H 1.734 -0.683 2.418
H -0.632 0.689 2.289
H -0.169 1.973 0.007
H -1.354 0.356 -1.448
H -1.217 -0.895 -0.241
H -3.446 0.261 -0.373
H -2.686 1.736 0.220
H -2.643 -0.674 1.662

**C=C[C@@H]1C[C@@](F)(CO)C[C@@H]1N, C8H14FNO**

Harmonic vibrations (cm^-1): 38, 78, 104, 133, 184, 238, 268, 281, 315, 340, 364, 394, 419, 430, 453, 551, 636, 693, 702, 793, 830, 872, 894, 915, 934, 940, 978, 1008, 1030, 1040, 1065, 1080, 1109, 1140, 1159, 1190, 1217, 1230, 1251, 1286, 1304, 1311, 1323, 1339, 1362, 1380, 1395, 1403, 1433, 1468, 1473, 1482, 1501, 1659, 1692, 3005, 3023, 3026, 3064, 3067, 3098, 3119, 3124, 3140, 3150, 3235, 3506, 3592, 3830
Zero-point energy: 569 kJ/mol
Entropy at 298.15 K (vibrations below 60 cm^-1 counted as 60): 436.4 J/(mol K)
Rotational constants (GHz): 2.002, 0.677, 0.608

25
C8H14FNO
C 0.864 3.149 1.300
C 0.669 2.303 0.289
C 0.199 0.895 0.445
C 1.107 -0.140 -0.232
C 0.238 -1.386 -0.399
F 0.373 -1.892 -1.706
C 0.658 -2.517 0.511
O -0.207 -3.630 0.420
C -1.209 -0.927 -0.180
C -1.175 0.598 -0.185
N -1.199 1.085 -1.563
H 0.692 2.846 2.325
H 1.204 4.160 1.132
H 0.863 2.633 -0.727
H 0.122 0.669 1.513
H 2.016 -0.336 0.338
H 1.389 0.207 -1.225
H 1.689 -2.794 0.270
H 0.626 -2.176 1.546
H -0.216 -3.903 -0.501
H -1.865 -1.343 -0.943
H -1.560 -1.290 0.786
H -1.977 1.017 0.430
H -1.319 2.089 -1.586
H -1.982 0.682 -2.060

**C=C[C@@H]1C[C@@](F)(Cl)CC[C@H]1OC, C9H14ClFO**

Harmonic vibrations (cm^-1): 50, 71, 92, 117, 182, 185, 199, 257, 280, 295, 333, 391, 416, 424, 443, 455, 488, 569, 606, 639, 672, 802, 876, 913, 936, 943, 999, 1001, 1027, 1038, 1045, 1098, 1110, 1142, 1156, 1162, 1182, 1185, 1230, 1236, 1275, 1290, 1313, 1318, 1332, 1349, 1378, 1390, 1404, 1409, 1460, 1482, 1482, 1496, 1502, 1504, 1519, 1689, 2954, 3003, 3028, 3040, 3045, 3055, 3064, 3106, 3111, 3116, 3140, 3152, 3180, 3239
Zero-point energy: 575 kJ/mol
Entropy at 298.15 K (vibrations below 60 cm^-1 counted as 60): 459.0 J/(mol K)
Rotational constants (GHz): 1.085, 0.589, 0.465

26
C9H14ClFO
C -1.077 -1.893 -2.323
C -0.559 -1.830 -1.096
C -0.684 -0.679 -0.141
C -1.511 0.471 -0.703
C -1.594 1.648 0.241
F -2.234 2.680 -0.400
Cl -2.607 1.233 1.660
C -0.234 2.124 0.698
C 0.590 0.979 1.270
C 0.701 -0.175 0.279
O 1.394 -1.272 0.842
C 2.792 -1.094 0.880
H -0.928 -2.768 -2.937
H -1.665 -1.092 -2.750
H 0.020 -2.665 -0.724
H -1.165 -1.049 0.771
H -1.050 0.848 -1.620
H -2.520 0.142 -0.949
H -0.358 2.930 1.419
H 0.256 2.539 -0.187
H 0.127 0.600 2.183
H 1.581 1.348 1.532
H 1.232 0.164 -0.624
H 3.186 -0.886 -0.119
H 3.221 -2.022 1.247
H 3.086 -0.283 1.551